Enthalpies of isomers of C15H18OS, calculated (isolated molecules, 298.15 K, ±3 kJ/mol)

isomer	relative enthalpy (kJ/mol)
C=C[C@H]1Cc2cc3c(cc2O1)C[C@H](SC)CC3	0
C=C[C@H](CC(C)=O)S/C=C/c1ccc(C)cc1	44
C=C[C@H](S/C=C/c1ccc(OC)cc1)C(=C)C	153
C=C[C@H](S/C=C/Oc1ccccc1)C1CCC1	181
C=C[C@H](S/C=C\C1CC1)c1ccc(OC)cc1	196